**Calculated bonds broken and formed (gas phase, 298.15 K, bond dissociation enthalpies in kJ/mol, machine-learned potential, ±2 kJ/mol)**

C=CCOC(=O)OC + hydrogen chloride, Cl → chloromethane, CCl + C=CCOC(=O)O: ΔH -12 kJ/mol
  broken: C-O in C=CCOC(=O)OC 368, Cl-H in hydrogen chloride, Cl 431
  formed: C-Cl in chloromethane, CCl 350, O-H in C=CCOC(=O)O 461